Computed enthalpies of isomers (gas phase, 298.15 K)

**C13H16O2S (±1.1 kJ/mol)**

isomer                      enthalpy above the lowest of these (kJ/mol)
C=C(CO/C=C/SC)c1ccc(OC)cc1  0.0
C=C(CO/C=C\SC)c1ccc(OC)cc1  0.3

**C6H8F2O2 (±0.8 kJ/mol)**

isomer                     enthalpy above the lowest of these (kJ/mol)
CC(=O)/C=C/[C@@H](O)C(F)F  0.0
CC(=O)/C=C\[C@@H](O)C(F)F  0.8

**C11H16O2 (±1 kJ/mol)**

isomer                       enthalpy above the lowest of these (kJ/mol)
C=C/C=C(/C(=O)CC(C)=O)C(C)C  0.0
C=C/C=C(\C(=O)CC(C)=O)C(C)C  9.8

**C8H13NO2S (±0.9 kJ/mol)**

isomer                      enthalpy above the lowest of these (kJ/mol)
C=C[C@@H](O/C=C\NC(C)=O)SC  0.0
C=C[C@@H](O/C=C/NC(C)=O)SC  12.3

**C12H9F2N (±3 kJ/mol)**

isomer                        enthalpy above the lowest of these (kJ/mol)
C=C(/C=C/c1ccc(C#N)cc1)C(F)F  0.0
C=C(/C=C/C(F)F)c1ccc(C#N)cc1  7.2

**C19H34O3S (±1.4 kJ/mol)**

isomer                                                          enthalpy above the lowest of these (kJ/mol)
CCO[C@@H](C[C@@H]1CCOC1)[C@@H]1CCCC[C@H]1[C@H](C)[C@H]1CCSO1    0.0
CCO[C@@H](C[C@@H]1CCOC1)[C@H]1CCCC[C@@H]1[C@H](C)[C@@H]1CCSO1   12.2
CCO[C@@H](C[C@@H]1CCOC1)[C@@H]1CCCC[C@@H]1[C@@H](C)[C@H]1CCSO1  24.3

**C16H14N2OS (±4 kJ/mol)**

isomer                                    enthalpy above the lowest of these (kJ/mol)
CC(=O)c1cc(NCc2ccccc2)cc2ncsc12           0.0
CSc1c(/C=N/c2ccccc2O)ccc2cc[nH]c12        32.2
O[C@@H](c1cncc2ncc3ccccc3c12)[C@@H]1CCS1  80.3

**C13H11ClO2 (±1.1 kJ/mol)**

isomer                                 enthalpy above the lowest of these (kJ/mol)
C#CC[C@@H]1COC(=O)[C@H]1c1ccc(Cl)cc1   0.0
C#CC[C@@H]1COC(=O)[C@@H]1c1ccc(Cl)cc1  5.8